Tautomers, computed (isolated molecules, 298.15 K, from a machine-learned potential, ±0.7 kcal/mol):

tautomer A: tautomer B, ΔH (A to B) (kcal/mol), ΔG (A to B) (kcal/mol)
CC(=O)OCC(=O)c1cccc(C2CC2)c1: C=C(O)OC=C(O)c1cccc(C2CC2)c1, 36.0, 36.0
CC(=O)OCC(=O)c1cccc(C2CC2)c1: C=C(O)OCC(=O)c1cccc(C2CC2)c1, 27.6, 27.7
CC(=O)OCC(=O)c1cccc(C2CC2)c1: CC(=O)OC=C(O)c1cccc(C2CC2)c1, 10.2, 9.5
CC(=O)OCC(=O)c1cccc(C=O)c1: C=C(O)OCC(=O)c1cccc(C=O)c1, 27.3, 28.0
CC(=O)OCC(=O)c1cccc(C=O)c1: C=C(O)OC=C(O)c1cccc(C=O)c1, 37.0, 37.1
CC(=O)OCC(=O)c1cccc(C=O)c1: CC(=O)OC=C(O)c1cccc(C=O)c1, 8.7, 8.3
CC(=O)OCC(=O)c1cccc(Cl)c1: C=C(O)OC=C(O)c1cccc(Cl)c1, 34.2, 34.3
CC(=O)OCC(=O)c1cccc(Cl)c1: CC(=O)OC=C(O)c1cccc(Cl)c1, 8.5, 8.0
CC(=O)OCC(=O)c1cccc(Cl)c1: C=C(O)OCC(=O)c1cccc(Cl)c1, 27.1, 27.7
CC(=O)OCC(=O)c1cccc(F)c1: CC(=O)OC=C(O)c1cccc(F)c1, 8.6, 8.1
CC(=O)OCC(=O)c1cccc(F)c1: C=C(O)OC=C(O)c1cccc(F)c1, 34.4, 34.5
CC(=O)OCC(=O)c1cccc(F)c1: C=C(O)OCC(=O)c1cccc(F)c1, 27.2, 27.7
CC(=O)OCC(=O)c1cccc(N)c1: C=C(O)OC=C(O)c1cccc(N)c1, 35.3, 35.4
CC(=O)OCC(=O)c1cccc(N)c1: CC(=O)OC=C(O)c1cccc(N)c1, 9.6, 9.1
CC(=O)OCC(=O)c1cccc(N)c1: C=C(O)OCC(=O)c1cccc(N)c1, 27.4, 28.2
CC(=O)Oc1cccc(C(=O)CC(=O)O)c1: C=C(O)Oc1cccc(C(=O)CC(=O)O)c1, 25.0, 25.5
CC(=O)Oc1cccc(C(=O)CC(=O)O)c1: CC(=O)Oc1cccc(C(O)=CC(=O)O)c1, -2.6, -1.9
CC(=O)Oc1cccc(C(=O)CC(=O)O)c1: C=C(O)Oc1cccc(C(O)=CC(=O)O)c1, 22.9, 24.3
CC(=O)Oc1cccc(C(=O)CC(=O)O)c1: C=C(O)Oc1cccc(C(=O)C=C(O)O)c1, 28.6, 29.8
CC(=O)Oc1cccc(C(=O)CC(C)(C)C)c1: C=C(O)Oc1cccc(C(O)=CC(C)(C)C)c1, 36.5, 36.8
CC(=O)Oc1cccc(C(=O)CC(C)(C)C)c1: C=C(O)Oc1cccc(C(=O)CC(C)(C)C)c1, 24.5, 25.0
CC(=O)Oc1cccc(C(=O)CC(C)(C)C)c1: CC(=O)Oc1cccc(C(O)=CC(C)(C)C)c1, 12.3, 12.0
CC(=O)Oc1cccc(C(=O)CC(N)=O)c1: CC(=O)Oc1cccc(C(O)=CC(N)=O)c1, -1.4, -1.1
CC(=O)Oc1cccc(C(=O)CC(N)=O)c1: CC(=O)Oc1cccc(C(=O)CC(=N)O)c1, 12.9, 13.2
CC(=O)Oc1cccc(C(=O)CC(N)=O)c1: C=C(O)Oc1cccc(C(O)=CC(=N)O)c1, 38.5, 39.9
CC(=O)Oc1cccc(C(=O)CC(N)=O)c1: C=C(O)Oc1cccc(C(=O)CC(=N)O)c1, 38.1, 39.1
CC(=O)Oc1cccc(C(=O)CC2CC2)c1: C=C(O)Oc1cccc(C(=O)CC2CC2)c1, 25.0, 25.4
CC(=O)Oc1cccc(C(=O)CC2CC2)c1: C=C(O)Oc1cccc(C(O)=CC2CC2)c1, 33.2, 33.8
CC(=O)Oc1cccc(C(=O)CC2CC2)c1: CC(=O)Oc1cccc(C(O)=CC2CC2)c1, 9.0, 9.1
CC(=O)Oc1cccc(C(=O)CC=O)c1: C=C(O)Oc1cccc(C(O)=CC=O)c1, 20.8, 22.4
CC(=O)Oc1cccc(C(=O)CC=O)c1: CC(=O)Oc1cccc(C(O)=CC=O)c1, -4.0, -2.9
CC(=O)Oc1cccc(C(=O)CC=O)c1: C=C(O)Oc1cccc(C(=O)CC=O)c1, 24.9, 25.4
CC(=O)Oc1cccc(C(=O)CC=O)c1: C=C(O)Oc1cccc(C(=O)C=CO)c1, 20.3, 21.7
CC(=O)Oc1cccc(C(=O)CCl)c1: C=C(O)Oc1cccc(C(O)=CCl)c1, 31.6, 32.2
CC(=O)Oc1cccc(C(=O)CCl)c1: C=C(O)Oc1cccc(C(=O)CCl)c1, 24.9, 25.3
CC(=O)Oc1cccc(C(=O)CCl)c1: CC(=O)Oc1cccc(C(O)=CCl)c1, 6.2, 6.2
CC(=O)Oc1cccc(C(=O)CF)c1: CC(=O)Oc1cccc(C(O)=CF)c1, 8.2, 8.6
CC(=O)Oc1cccc(C(=O)CF)c1: C=C(O)Oc1cccc(C(O)=CF)c1, 32.5, 33.3
CC(=O)Oc1cccc(C(=O)CF)c1: C=C(O)Oc1cccc(C(=O)CF)c1, 24.7, 25.3